Calculated positions (Å), displacements from the relaxed shape (Å), forces (kJ/mol/Å, ±0.9) and work on the way back, half of force times distance (kJ/mol), distorted molecules. Atoms in the order of the SMILES, hydrogens last

C[S@](=O)[C@@H](Cl)CO

atom,x (Å),y (Å),z (Å),dx (Å),dy (Å),dz (Å),Fx (kJ/mol/Å),Fy (kJ/mol/Å),Fz (kJ/mol/Å),work (kJ/mol)
C1,0.672,-1.383,1.141,-0.007,0.010,0.001,148.6,50.2,-19.3,0.3
S2,0.642,0.425,1.251,0.031,0.032,-0.006,-58.6,-63.7,37.9,2.0
O3,-0.745,0.710,1.744,0.016,-0.003,-0.001,32.6,18.7,-5.4,-0.2
C4,0.590,0.831,-0.520,0.016,0.008,0.006,-76.0,-28.5,-20.7,0.8
Cl5,2.012,0.210,-1.330,0.004,0.062,-0.010,37.0,-12.5,-12.2,0.3
C6,-0.713,0.385,-1.215,0.004,-0.023,0.006,-12.7,39.4,23.6,0.4
O7,-1.778,1.209,-0.767,0.016,0.017,0.016,37.0,-2.7,-248.5,1.7
H8,-0.164,-1.714,0.571,-0.002,0.049,0.011,-54.4,-22.2,-40.4,0.7
H9,1.640,-1.695,0.696,0.012,0.010,-0.017,-66.9,6.7,29.4,0.6
H10,0.588,-1.725,2.161,-0.010,0.012,-0.008,2.5,-5.5,25.2,0.1
H11,0.609,1.911,-0.537,-0.053,0.004,0.007,10.6,25.5,-6.5,0.3
H12,-0.934,-0.686,-1.064,-0.039,-0.024,0.016,22.0,37.7,-5.3,0.9
H13,-0.569,0.571,-2.291,0.024,-0.011,-0.002,-18.7,-11.6,36.9,0.2
H14,-1.858,1.107,0.152,-0.023,0.013,-0.027,-3.0,-31.6,205.2,2.9

Sum of the work: 11.0 kJ/mol. Energy above the relaxed shape: 11.0 kJ/mol

C=CO[C@H](/C=C\CF)SC

atom,x (Å),y (Å),z (Å),dx (Å),dy (Å),dz (Å),Fx (kJ/mol/Å),Fy (kJ/mol/Å),Fz (kJ/mol/Å),work (kJ/mol)
C1,1.172,2.952,0.039,0.000,0.000,0.000,0.0,-1.7,1.2,0.0
C2,-0.143,2.743,0.007,0.000,0.000,0.000,1.3,1.8,0.1,0.0
O3,-0.810,1.559,-0.060,0.000,0.000,0.000,-1.7,3.1,-7.2,0.0
C4,-0.041,0.377,-0.163,0.000,0.000,0.000,-46.6,-26.9,51.3,0.0
C5,-0.965,-0.663,-0.716,0.000,0.000,0.000,-4.6,4.8,-12.8,0.0
C6,-0.582,-1.805,-1.287,0.000,0.000,0.000,1.5,1.2,2.4,0.0
C7,0.829,-2.262,-1.432,0.000,0.000,0.000,-0.8,-1.1,-1.3,0.0
F8,0.985,-2.877,-2.669,0.000,0.000,0.000,0.7,0.4,0.2,0.0
S9,0.607,-0.154,1.485,-0.117,-0.040,0.072,391.1,136.0,-229.8,33.9
C10,-0.748,-0.621,2.317,0.000,0.000,0.000,-290.1,-84.0,120.6,0.0
H11,1.519,3.972,0.067,0.000,0.000,0.000,0.2,0.2,0.5,0.0
H12,1.910,2.167,0.060,0.000,0.000,0.000,-0.6,-1.3,0.8,0.0
H13,-0.851,3.558,0.026,0.000,0.000,0.000,0.0,-0.2,-0.5,0.0
H14,0.806,0.546,-0.835,0.000,0.000,0.000,14.0,-8.7,29.8,0.0
H15,-2.018,-0.433,-0.619,0.000,0.000,0.000,0.7,-1.1,-0.3,0.0
H16,-1.330,-2.494,-1.655,0.000,0.000,0.000,-2.1,-1.9,-0.2,0.0
H17,1.083,-2.998,-0.669,0.000,0.000,0.000,0.2,0.7,0.3,0.0
H18,1.543,-1.443,-1.375,0.000,0.000,0.000,0.7,0.4,0.5,0.0
H19,-0.425,-0.839,3.332,0.000,0.000,0.000,-10.3,-3.3,6.1,0.0
H20,-1.189,-1.514,1.880,0.000,0.000,0.000,-27.0,-10.0,17.9,0.0
H21,-1.473,0.188,2.341,0.000,0.000,0.000,-26.7,-8.5,20.5,0.0

Sum of the work: 33.9 kJ/mol. Energy above the relaxed shape: 30.8 kJ/mol